Calculated electron affinities of radicals (gas phase, 298.15 K, ±0.5 kcal/mol)

{"radical": "O=C1[CH]CC(S)CC1C1CC1", "anion": "O=C1[CH-]CC(S)CC1C1CC1", "electron_affinity_kcal_per_mol": 44.3}
{"radical": "O=C1CCC([S])CC1C1CC1", "anion": "O=C1CCC([S-])CC1C1CC1", "electron_affinity_kcal_per_mol": 58.8}
{"radical": "O=C1CCC(S)C[C]1C1CC1", "anion": "O=C1CCC(S)C[C-]1C1CC1", "electron_affinity_kcal_per_mol": 42.5}
{"radical": "C[N]C(=O)C(N)CO", "anion": "C[N-]C(=O)C(N)CO", "electron_affinity_kcal_per_mol": 72.4}
{"radical": "CNC(=O)[C](N)CO", "anion": "CNC(=O)[C-](N)CO", "electron_affinity_kcal_per_mol": 29.9}
{"radical": "CNC(=O)C([NH])CO", "anion": "CNC(=O)C([NH-])CO", "electron_affinity_kcal_per_mol": 42.0}
{"radical": "CNC(=O)C(N)C[O]", "anion": "CNC(=O)C(N)C[O-]", "electron_affinity_kcal_per_mol": 64.5}
{"radical": "COC(=O)[CH]C(=O)c1cccc(O)c1", "anion": "COC(=O)[CH-]C(=O)c1cccc(O)c1", "electron_affinity_kcal_per_mol": 68.7}
{"radical": "COC(=O)CC(=O)c1cccc([O])c1", "anion": "COC(=O)CC(=O)c1cccc([O-])c1", "electron_affinity_kcal_per_mol": 64.3}
{"radical": "[CH2]C(=O)c1ncccc1N(C)C", "anion": "[CH2-]C(=O)c1ncccc1N(C)C", "electron_affinity_kcal_per_mol": 47.5}